Computed conformers (gas phase, atoms numbered as in the SMILES, hydrogens last, ±0.1 kcal/mol):

COc1nccc(C(=O)O)n1

conformer  shape                                                                                  energy above the lowest (kcal/mol)
1          C1-O2-C3-N4 0°; C6-C7-C8-O9 0°; C7-C8-O10-H17 0°; hydrogen bond O10-H···N11 1.99 Å     0.00
2          C1-O2-C3-N4 -180°; C6-C7-C8-O9 0°; C7-C8-O10-H17 0°; hydrogen bond O10-H···N11 1.99 Å  1.08
3          C1-O2-C3-N4 180°; C6-C7-C8-O9 0°; C7-C8-O10-H17 180°                                   3.42
4          C1-O2-C3-N4 0°; C6-C7-C8-O9 0°; C7-C8-O10-H17 -180°                                    3.83
5          C1-O2-C3-N4 180°; C6-C7-C8-O9 179°; C7-C8-O10-H17 -180°                                4.24

COc1nccc([C@@H]2CO2)n1

conformer  shape                               energy above the lowest (kcal/mol)
1          C1-O2-C3-N4 0°; C6-C7-C8-C9 54°     0.00
2          C1-O2-C3-N4 -180°; C6-C7-C8-C9 56°  0.30

COc1nccc(CF)n1

conformer  shape                                energy above the lowest (kcal/mol)
1          C1-O2-C3-N4 0°; C6-C7-C8-F9 1°       0.00
2          C1-O2-C3-N4 -179°; C6-C7-C8-F9 0°    0.28
3          C1-O2-C3-N4 -180°; C6-C7-C8-F9 -95°  2.73
4          C1-O2-C3-N4 180°; C6-C7-C8-F9 179°   3.89

COc1nccc(S(C)(=O)=O)n1

conformer  shape                                 energy above the lowest (kcal/mol)
1          C1-O2-C3-N4 1°; C6-C7-S8-C9 144°      0.00
2          C1-O2-C3-N4 -179°; C6-C7-S8-C9 -136°  0.29

CP(C)c1ccnc(C2CC2)n1

conformer  shape                                 energy above the lowest (kcal/mol)
1          C1-P2-C4-C5 128°; N7-C8-C9-C10 -34°   0.00
2          C1-P2-C4-C5 -120°; N7-C8-C9-C10 146°  0.34
3          C1-P2-C4-C5 163°; N7-C8-C9-C10 35°    0.61
4          C1-P2-C4-C5 -53°; N7-C8-C9-C10 -145°  3.07

CP(C)c1ccnc(CN)n1

conformer  shape                                                    energy above the lowest (kcal/mol)
1          C1-P2-C4-C5 -133°; N7-C8-C9-N10 29°; C8-C9-N10-H22 -49°  0.00
2          C1-P2-C4-C5 -129°; N7-C8-C9-N10 -4°; C8-C9-N10-H22 -59°  0.06
3          C1-P2-C4-C5 -132°; N7-C8-C9-N10 51°; C8-C9-N10-H22 63°   0.09
4          C1-P2-C4-C5 -132°; N7-C8-C9-N10 149°; C8-C9-N10-H22 49°  0.12
5          C1-P2-C4-C5 -131°; N7-C8-C9-N10 89°; C8-C9-N10-H22 58°   0.35